Enthalpies of isomers (calculated, gas phase, 298.15 K)

C7H7Cl (±0.18 kcal/mol):

{"isomer": "C#CC/C=C/C=C\\Cl", "enthalpy_above_the_lowest_of_these_kcal_per_mol": 0.0}
{"isomer": "C#CC/C=C/C=C/Cl", "enthalpy_above_the_lowest_of_these_kcal_per_mol": 0.3}
{"isomer": "C#CC/C=C\\C=C/Cl", "enthalpy_above_the_lowest_of_these_kcal_per_mol": 2.1}
{"isomer": "C#CC/C=C\\C=C\\Cl", "enthalpy_above_the_lowest_of_these_kcal_per_mol": 2.3}

C16H21F3N2O (±0.3 kcal/mol):

{"isomer": "C#C[C@@H]1CCC[C@@H]1C(=O)N[C@@]12CC[C@@H]1NCC[C@@H]2C(F)(F)F", "enthalpy_above_the_lowest_of_these_kcal_per_mol": 0.0}
{"isomer": "C#C[C@@H]1CCC[C@@H]1C(=O)N[C@]12CC[C@H]1NCC[C@H]2C(F)(F)F", "enthalpy_above_the_lowest_of_these_kcal_per_mol": 1.0}
{"isomer": "C#C[C@@H]1CCC[C@@H]1C(=O)N[C@@]12CC[C@H]1NCC[C@@H]2C(F)(F)F", "enthalpy_above_the_lowest_of_these_kcal_per_mol": 8.2}
{"isomer": "C#C[C@@H]1CCC[C@@H]1C(=O)N[C@]12CC[C@@H]1NCC[C@@H]2C(F)(F)F", "enthalpy_above_the_lowest_of_these_kcal_per_mol": 8.5}

C5H9N3O2S (±0.5 kcal/mol):

{"isomer": "CC(=O)NNC(=S)NC(C)=O", "enthalpy_above_the_lowest_of_these_kcal_per_mol": 0.0}
{"isomer": "CCOc1nc(OCN)ns1", "enthalpy_above_the_lowest_of_these_kcal_per_mol": 14.9}
{"isomer": "CS(=O)(=O)c1nc(CN)c[nH]1", "enthalpy_above_the_lowest_of_these_kcal_per_mol": 21.0}
{"isomer": "N#C[C@@]1(S(N)(=O)=O)CCNC1", "enthalpy_above_the_lowest_of_these_kcal_per_mol": 24.7}
{"isomer": "CSCOc1cn[nH]c1NO", "enthalpy_above_the_lowest_of_these_kcal_per_mol": 78.9}